**Conformers, computed (gas phase, atoms numbered as in the SMILES, hydrogens last, ±0.1 kcal/mol)**

C1C[C@H]2CCC[C@H](NC[C@H]3CCO[C@@H]4CCCN[C@@H]34)[C@H]2C1:

conformer	shape	relative energy (kcal/mol)
1	C6-C7-N8-C9 162°; C7-N8-C9-C10 179°; N8-C9-C10-C11 179°; C2 on C3 equatorial; N8 on C7 axial; C21 on C20 axial; C9 on C10 axial; C15 on C14 equatorial; N18 on C19 equatorial; O13 on C14 equatorial; C10 on C19 equatorial; hydrogen bond N18-H···N8 2.09 Å	0.00
2	C6-C7-N8-C9 173°; C7-N8-C9-C10 109°; N8-C9-C10-C11 60°; C2 on C3 equatorial; N8 on C7 axial; C21 on C20 axial; C9 on C10 axial; C15 on C14 equatorial; N18 on C19 equatorial; O13 on C14 equatorial; C10 on C19 equatorial	2.73
3	C6-C7-N8-C9 155°; C7-N8-C9-C10 169°; N8-C9-C10-C11 -62°; C2 on C3 equatorial; N8 on C7 axial; C21 on C20 axial; C9 on C10 axial; C15 on C14 equatorial; N18 on C19 equatorial; O13 on C14 equatorial; C10 on C19 equatorial	3.60
4	C6-C7-N8-C9 180°; C7-N8-C9-C10 -45°; N8-C9-C10-C11 156°; C2 on C3 equatorial; N8 on C7 axial; C21 on C20 axial; C9 on C10 axial; C15 on C14 equatorial; N18 on C19 equatorial; O13 on C14 equatorial; C10 on C19 equatorial	4.77
5	C6-C7-N8-C9 -74°; C7-N8-C9-C10 176°; N8-C9-C10-C11 62°; C2 on C3 equatorial; N8 on C7 axial; C21 on C20 axial; C9 on C10 axial; C15 on C14 equatorial; N18 on C19 equatorial; O13 on C14 equatorial; C10 on C19 equatorial	6.62

C1C[C@H]2CCC[C@H](NC[C@@H]3CCO[C@H]4CCCN[C@H]34)[C@@H]2C1:

conformer	shape	relative energy (kcal/mol)
1	C6-C7-N8-C9 140°; C7-N8-C9-C10 -170°; N8-C9-C10-C11 -156°; hydrogen bond N8-H···N18 2.23 Å	0.00
2	C6-C7-N8-C9 69°; C7-N8-C9-C10 176°; N8-C9-C10-C11 -54°	0.73
3	C6-C7-N8-C9 136°; C7-N8-C9-C10 -72°; N8-C9-C10-C11 -56°	1.69
4	C6-C7-N8-C9 99°; C7-N8-C9-C10 -70°; N8-C9-C10-C11 -57°	1.99

C=C(CO/C=C/[N+](=O)[O-])S(C)(=O)=O:

conformer	shape	relative energy (kcal/mol)
1	C1-C2-C3-O4 117°; C2-C3-O4-C5 177°; C3-O4-C5-C6 0°; C5-C6-N7-O8 180°; C1-C2-S10-C11 -105°	0.00
2	C1-C2-C3-O4 123°; C2-C3-O4-C5 -77°; C3-O4-C5-C6 0°; C5-C6-N7-O8 0°; C1-C2-S10-C11 -111°	0.76
3	C1-C2-C3-O4 -10°; C2-C3-O4-C5 179°; C3-O4-C5-C6 0°; C5-C6-N7-O8 -179°; C1-C2-S10-C11 102°	0.80
4	C1-C2-C3-O4 -114°; C2-C3-O4-C5 70°; C3-O4-C5-C6 -172°; C5-C6-N7-O8 -178°; C1-C2-S10-C11 108°	0.96
5	C1-C2-C3-O4 -25°; C2-C3-O4-C5 -77°; C3-O4-C5-C6 1°; C5-C6-N7-O8 -2°; C1-C2-S10-C11 -117°	1.00

C=C(CO/C=C\[N+](=O)[O-])S(C)(=O)=O:

conformer	shape	relative energy (kcal/mol)
1	C1-C2-C3-O4 -127°; C2-C3-O4-C5 -116°; C3-O4-C5-C6 175°; C5-C6-N7-O8 167°; C1-C2-S10-C11 97°	0.00
2	C1-C2-C3-O4 -122°; C2-C3-O4-C5 -168°; C3-O4-C5-C6 179°; C5-C6-N7-O8 173°; C1-C2-S10-C11 103°	0.42

C#CC[C@H](/C=C/CCO)OC=C:

conformer	shape	relative energy (kcal/mol)
1	C2-C3-C4-C5 57°; C3-C4-C5-C6 -109°; C5-C6-C7-C8 -104°; C6-C7-C8-O9 63°; C7-C8-O9-H23 -59°	0.00
2	C2-C3-C4-C5 -58°; C3-C4-C5-C6 118°; C5-C6-C7-C8 29°; C6-C7-C8-O9 61°; C7-C8-O9-H23 -54°	1.22
3	C2-C3-C4-C5 -61°; C3-C4-C5-C6 -112°; C5-C6-C7-C8 -120°; C6-C7-C8-O9 -64°; C7-C8-O9-H23 175°	1.51
4	C2-C3-C4-C5 -68°; C3-C4-C5-C6 -124°; C5-C6-C7-C8 -114°; C6-C7-C8-O9 -175°; C7-C8-O9-H23 -64°	1.72
5	C2-C3-C4-C5 -72°; C3-C4-C5-C6 114°; C5-C6-C7-C8 -114°; C6-C7-C8-O9 -176°; C7-C8-O9-H23 -178°	1.84

C[S@](=O)[C@H]1C(=O)OC[C@@H]1CCl:

conformer	shape	relative energy (kcal/mol)
1	C1-S2-C4-C5 58°; C8-C9-C10-Cl11 -177°	0.00
2	C1-S2-C4-C5 57°; C8-C9-C10-Cl11 67°	0.48
3	C1-S2-C4-C5 -44°; C8-C9-C10-Cl11 -61°	0.71
4	C1-S2-C4-C5 56°; C8-C9-C10-Cl11 -59°	0.94
5	C1-S2-C4-C5 -51°; C8-C9-C10-Cl11 64°	1.93